**Bond dissociation enthalpy by substituent, computed (gas phase, 298.15 K, ±2 kJ/mol)**

substituent: molecule; product; bond dissociation enthalpy (kJ/mol)
acetoxy: CC(=O)OCC(C)CF; [CH2]C(CF)COC(C)=O + [H]; 427.5
acetamido: CC(=O)NCC(C)CF; [CH2]C(CF)CNC(C)=O + [H]; 428.1
tert-butyl: CC(CF)CC(C)(C)C; [CH2]C(CF)CC(C)(C)C + [H]; 423.0
H: CC(C)CF; [CH2]C(C)CF + [H]; 425.5
phenyl: CC(CF)Cc1ccccc1; [CH2]C(CF)Cc1ccccc1 + [H]; 427.7
hydroxy: CC(CO)CF; [CH2]C(CO)CF + [H]; 428.4
cyclopropyl: CC(CF)CC1CC1; [CH2]C(CF)CC1CC1 + [H]; 424.5
chloro: CC(CF)CCl; [CH2]C(CF)CCl + [H]; 427.9

2-thienyl: C=C(C)CNC(=O)C(N)c1cccs1; C=C(C)C[NH] + NC([C]=O)c1cccs1; 423.2
phenoxy: C=C(C)CNC(=O)C(N)Oc1ccccc1; C=C(C)C[NH] + NC([C]=O)Oc1ccccc1; 419.1
dimethylphosphino: C=C(C)CNC(=O)C(N)P(C)C; C=C(C)C[NH] + CP(C)C(N)[C]=O; 417.0
isopropyl: C=C(C)CNC(=O)C(N)C(C)C; C=C(C)C[NH] + CC(C)C(N)[C]=O; 413.8
H: C=C(C)CNC(=O)CN; C=C(C)C[NH] + NC[C]=O; 411.1
tert-butyl: C=C(C)CNC(=O)C(N)C(C)(C)C; C=C(C)C[NH] + CC(C)(C)C(N)[C]=O; 406.9
fluoro: C=C(C)CNC(=O)C(N)F; C=C(C)C[NH] + NC(F)[C]=O; 416.6

trifluoromethyl: O=C(NCF)c1cccc(C(F)(F)F)c1; O=C(N[CH]F)c1cccc(C(F)(F)F)c1 + [H]; 412.4
aminomethyl: NCc1cccc(C(=O)NCF)c1; NCc1cccc(C(=O)N[CH]F)c1 + [H]; 412.0
hydroxy: O=C(NCF)c1cccc(O)c1; O=C(N[CH]F)c1cccc(O)c1 + [H]; 411.9
formyl: O=Cc1cccc(C(=O)NCF)c1; O=Cc1cccc(C(=O)N[CH]F)c1 + [H]; 412.4
dimethylamino: CN(C)c1cccc(C(=O)NCF)c1; CN(C)c1cccc(C(=O)N[CH]F)c1 + [H]; 411.4
phenyl: O=C(NCF)c1cccc(-c2ccccc2)c1; O=C(N[CH]F)c1cccc(-c2ccccc2)c1 + [H]; 412.2
methoxy: COc1cccc(C(=O)NCF)c1; COc1cccc(C(=O)N[CH]F)c1 + [H]; 411.7
tert-butyl: CC(C)(C)c1cccc(C(=O)NCF)c1; CC(C)(C)c1cccc(C(=O)N[CH]F)c1 + [H]; 412.4